**Calculated bond strengths (isolated molecules, 298.15 K, machine-learned potential, ±0.02 eV)**

**CC(C)C(C)(C)CCN**

| bond | radicals formed | bond dissociation enthalpy (eV) |
| --- | --- | --- |
| C-C | methyl radical, [CH3] + C[CH]C(C)(C)CCN | 3.719 |
| C-C | isopropyl radical, C[CH]C + C[C](C)CCN | 3.522 |
| C-C | C[C](CCN)C(C)C + methyl radical, [CH3] | 3.672 |
| C-C | C[C](C)C(C)C + [CH2]CN | 3.643 |
| C-C | [CH2]C(C)(C)C(C)C + [CH2]N | 3.494 |
| C-N | [CH2]CC(C)(C)C(C)C + amino radical, [NH2] | 3.657 |
| C-H | [CH2]C(C)C(C)(C)CCN + hydrogen atom, [H] | 4.375 |
| C-H | C[C](C)C(C)(C)CCN + hydrogen atom, [H] | 4.156 |
| C-H | [CH2]C(C)(CCN)C(C)C + hydrogen atom, [H] | 4.411 |
| C-H | CC(C)C(C)(C)[CH]CN + hydrogen atom, [H] | 4.286 |
| C-H | CC(C)C(C)(C)C[CH]N + hydrogen atom, [H] | 3.952 |
| N-H | CC(C)C(C)(C)CC[NH] + hydrogen atom, [H] | 4.337 |

**CC(C)C(C)(C)CCO**

| bond | radicals formed | bond dissociation enthalpy (eV) |
| --- | --- | --- |
| C-C | methyl radical, [CH3] + C[CH]C(C)(C)CCO | 3.720 |
| C-C | isopropyl radical, C[CH]C + C[C](C)CCO | 3.519 |
| C-C | C[C](CCO)C(C)C + methyl radical, [CH3] | 3.630 |
| C-C | C[C](C)C(C)C + [CH2]CO | 3.637 |
| C-C | [CH2]C(C)(C)C(C)C + [CH2]O | 3.676 |
| C-O | [CH2]CC(C)(C)C(C)C + hydroxyl radical, [OH] | 4.024 |
| C-H | [CH2]C(C)C(C)(C)CCO + hydrogen atom, [H] | 4.382 |
| C-H | C[C](C)C(C)(C)CCO + hydrogen atom, [H] | 4.161 |
| C-H | [CH2]C(C)(CCO)C(C)C + hydrogen atom, [H] | 4.384 |
| C-H | CC(C)C(C)(C)[CH]CO + hydrogen atom, [H] | 4.308 |
| C-H | CC(C)C(C)(C)C[CH]O + hydrogen atom, [H] | 4.077 |
| O-H | CC(C)C(C)(C)CC[O] + hydrogen atom, [H] | 4.525 |

**CC(C)C(C)(C)CS(C)(=O)=O**

| bond | radicals formed | bond dissociation enthalpy (eV) |
| --- | --- | --- |
| C-C | methyl radical, [CH3] + C[CH]C(C)(C)CS(C)(=O)=O | 3.747 |
| C-C | isopropyl radical, C[CH]C + C[C](C)CS(C)(=O)=O | 3.417 |
| C-C | C[C](CS(C)(=O)=O)C(C)C + methyl radical, [CH3] | 3.533 |
| C-C | C[C](C)C(C)C + [CH2]S(C)(=O)=O | 3.775 |
| C-S | [CH2]C(C)(C)C(C)C + C[S](=O)=O | 3.058 |
| C-S | CC(C)C(C)(C)C[S](=O)=O + methyl radical, [CH3] | 3.045 |
| C-H | [CH2]C(C)C(C)(C)CS(C)(=O)=O + hydrogen atom, [H] | 4.379 |
| C-H | C[C](C)C(C)(C)CS(C)(=O)=O + hydrogen atom, [H] | 4.149 |
| C-H | [CH2]C(C)(CS(C)(=O)=O)C(C)C + hydrogen atom, [H] | 4.411 |
| C-H | CC(C)C(C)(C)[CH]S(C)(=O)=O + hydrogen atom, [H] | 4.297 |
| C-H | [CH2]S(=O)(=O)CC(C)(C)C(C)C + hydrogen atom, [H] | 4.536 |

**CC(C)C(C)(C)C[N+](=O)[O-]**

| bond | radicals formed | bond dissociation enthalpy (eV) |
| --- | --- | --- |
| C-C | methyl radical, [CH3] + C[CH]C(C)(C)C[N+](=O)[O-] | 3.740 |
| C-C | isopropyl radical, C[CH]C + C[C](C)C[N+](=O)[O-] | 3.524 |
| C-C | C[C](C[N+](=O)[O-])C(C)C + methyl radical, [CH3] | 3.648 |
| C-C | C[C](C)C(C)C + [CH2][N+](=O)[O-] | 3.761 |
| C-H | [CH2]C(C)C(C)(C)C[N+](=O)[O-] + hydrogen atom, [H] | 4.408 |
| C-H | C[C](C)C(C)(C)C[N+](=O)[O-] + hydrogen atom, [H] | 4.158 |
| C-H | [CH2]C(C)(C[N+](=O)[O-])C(C)C + hydrogen atom, [H] | 4.421 |
| C-H | CC(C)C(C)(C)[CH][N+](=O)[O-] + hydrogen atom, [H] | 4.228 |
| C-N | [CH2]C(C)(C)C(C)C + O=[N+][O-] | 2.689 |